Conformers (computed, gas phase, atoms numbered as in the SMILES, hydrogens last, from a machine-learned potential, ±0.4 kJ/mol)

CC(=O)[C@@H]1CO[C@](F)(C(=O)O)N1:

| conformer | shape | relative energy (kJ/mol) |
| --- | --- | --- |
| 1 | C1-C2-C4-C5 -74°; O6-C7-C9-O10 -111°; C7-C9-O11-H19 -178°; hydrogen bond N12-H···O3 2.16 Å | 0.00 |
| 2 | C1-C2-C4-C5 -81°; O6-C7-C9-O10 -102°; C7-C9-O11-H19 -177° | 1.11 |
| 3 | C1-C2-C4-C5 83°; O6-C7-C9-O10 -17°; C7-C9-O11-H19 176° | 4.78 |
| 4 | C1-C2-C4-C5 -65°; O6-C7-C9-O10 9°; C7-C9-O11-H19 179° | 5.07 |
| 5 | C1-C2-C4-C5 92°; O6-C7-C9-O10 -176°; C7-C9-O11-H19 -1°; hydrogen bond O11-H···O6 2.00 Å | 6.31 |

CC(=O)[C@@H]1CO[C@@]2(OC[C@H]3CCSC3)CNCN[C@@H]12:

| conformer | shape | relative energy (kJ/mol) |
| --- | --- | --- |
| 1 | C1-C2-C4-C5 164°; O6-C7-O8-C9 52°; C7-O8-C9-C10 -168°; O8-C9-C10-C11 179°; O6 on C7 axial; O8 on C7 equatorial; C4 on C19 equatorial | 0.00 |
| 2 | C1-C2-C4-C5 163°; O6-C7-O8-C9 58°; C7-O8-C9-C10 -150°; O8-C9-C10-C11 -177°; O6 on C7 axial; O8 on C7 equatorial; C4 on C19 equatorial | 0.15 |
| 3 | C1-C2-C4-C5 161°; O6-C7-O8-C9 52°; C7-O8-C9-C10 172°; O8-C9-C10-C11 -58°; O6 on C7 axial; O8 on C7 equatorial; C4 on C19 equatorial | 1.63 |
| 4 | C1-C2-C4-C5 160°; O6-C7-O8-C9 74°; C7-O8-C9-C10 -76°; O8-C9-C10-C11 -178°; O6 on C7 axial; O8 on C7 equatorial; C4 on C19 equatorial | 8.09 |
| 5 | C1-C2-C4-C5 -21°; O6-C7-O8-C9 53°; C7-O8-C9-C10 162°; O8-C9-C10-C11 -63°; O6 on C7 axial; O8 on C7 equatorial; C4 on C19 equatorial | 15.10 |

CC(=O)[C@@H]1CO[C@@H]2[C@@H]1CCC[C@@H]2/C=N/O:

| conformer | shape | relative energy (kJ/mol) |
| --- | --- | --- |
| 1 | C1-C2-C4-C5 -151°; C11-C12-C13-N14 8°; C13-N14-O15-H32 -179°; O6 on C7 equatorial; C4 on C8 equatorial; C13 on C12 axial | 0.00 |
| 2 | C1-C2-C4-C5 -93°; C11-C12-C13-N14 9°; C13-N14-O15-H32 -180°; O6 on C7 equatorial; C4 on C8 equatorial; C13 on C12 axial | 7.31 |
| 3 | C1-C2-C4-C5 11°; C11-C12-C13-N14 7°; C13-N14-O15-H32 -179°; O6 on C7 equatorial; C4 on C8 equatorial; C13 on C12 axial | 9.61 |
| 4 | C1-C2-C4-C5 41°; C11-C12-C13-N14 8°; C13-N14-O15-H32 -180°; O6 on C7 equatorial; C4 on C8 equatorial; C13 on C12 axial | 10.38 |

CC(=O)[C@@H]1CO[C@@H]2[C@@H]1CCC[C@H]2/C=N\O:

| conformer | shape | relative energy (kJ/mol) |
| --- | --- | --- |
| 1 | C1-C2-C4-C5 -150°; C11-C12-C13-N14 -79°; C13-N14-O15-H32 -178°; O6 on C7 equatorial; C4 on C8 equatorial; C13 on C12 equatorial | 0.00 |
| 2 | C1-C2-C4-C5 10°; C11-C12-C13-N14 -81°; C13-N14-O15-H32 -178°; O6 on C7 equatorial; C4 on C8 equatorial; C13 on C12 equatorial | 10.13 |
| 3 | C1-C2-C4-C5 -151°; C11-C12-C13-N14 63°; C13-N14-O15-H32 177°; O6 on C7 equatorial; C4 on C8 equatorial; C13 on C12 equatorial | 10.24 |
| 4 | C1-C2-C4-C5 42°; C11-C12-C13-N14 -80°; C13-N14-O15-H32 -177°; O6 on C7 equatorial; C4 on C8 equatorial; C13 on C12 equatorial | 10.93 |

CC(=O)[C@@H]1CO[C@@H]2[C@H]1CCC[C@H]2/C=N\O:

| conformer | shape | relative energy (kJ/mol) |
| --- | --- | --- |
| 1 | C1-C2-C4-C5 -88°; C11-C12-C13-N14 -79°; C13-N14-O15-H32 -178° | 0.00 |
| 2 | C1-C2-C4-C5 -81°; C11-C12-C13-N14 -79°; C13-N14-O15-H32 -178° | 0.54 |
| 3 | C1-C2-C4-C5 -64°; C11-C12-C13-N14 -79°; C13-N14-O15-H32 -178° | 0.74 |
| 4 | C1-C2-C4-C5 52°; C11-C12-C13-N14 -81°; C13-N14-O15-H32 -178° | 3.03 |
| 5 | C1-C2-C4-C5 -173°; C11-C12-C13-N14 -81°; C13-N14-O15-H32 -177° | 3.86 |

CC(=O)[C@@H]1CO[C@H]2[C@@H]1CCC[C@@H]2/C=N/O:

| conformer | shape | relative energy (kJ/mol) |
| --- | --- | --- |
| 1 | C1-C2-C4-C5 -170°; C11-C12-C13-N14 -119°; C13-N14-O15-H32 179°; O6 on C7 axial; C4 on C8 equatorial; C13 on C12 axial | 0.00 |
| 2 | C1-C2-C4-C5 -169°; C11-C12-C13-N14 5°; C13-N14-O15-H32 -180°; O6 on C7 axial; C4 on C8 equatorial; C13 on C12 axial | 4.23 |
| 3 | C1-C2-C4-C5 -168°; C11-C12-C13-N14 122°; C13-N14-O15-H32 179°; O6 on C7 axial; C4 on C8 equatorial; C13 on C12 axial | 5.78 |
| 4 | C1-C2-C4-C5 -39°; C11-C12-C13-N14 119°; C13-N14-O15-H32 180°; O6 on C7 axial; C4 on C8 equatorial; C13 on C12 axial | 12.99 |